**Calculated bond lengths and angles (gas phase, atoms numbered as in the SMILES, hydrogens last)**

COc1ccc(CC[C@@H](Cl)OC(F)(F)F)cc1:

bond: length (Å)
C1-O2: 1.414
O2-C3: 1.359
C3:C4: 1.390
C4:C5: 1.397
C5:C6: 1.388
C6-C7: 1.506
C7-C8: 1.529
C8-C9: 1.509
C9-Cl10: 1.789
C9-O11: 1.416
O11-C12: 1.348
C12-F13: 1.337
C12-F14: 1.318
C12-F15: 1.330
C6:C16: 1.400
C16:C17: 1.383
C17:C3: 1.397

angle: value (degrees)
C1-O2-C3: 116.8
O2-C3-C4: 124.6
O2-C3-C17: 115.7
C4-C3-C17: 119.7
C3-C4-C5: 119.5
C4-C5-C6: 121.6
C5-C6-C7: 121.4
C5-C6-C16: 117.9
C7-C6-C16: 120.6
C6-C7-C8: 112.5
C7-C8-C9: 113.2
C8-C9-Cl10: 110.9
C8-C9-O11: 107.6
Cl10-C9-O11: 109.5

NC(=O)c1cccc(/C=C/CC(=O)O)c1:

bond: length (Å)
N1-C2: 1.365
C2=O3: 1.216
C2-C4: 1.497
C4:C5: 1.395
C5:C6: 1.386
C6:C7: 1.391
C7:C8: 1.396
C8-C9: 1.468
C9=C10: 1.336
C10-C11: 1.492
C11-C12: 1.507
C12=O13: 1.202
C12-O14: 1.348
C8:C15: 1.399
C15:C4: 1.390

angle: value (degrees)
N1-C2-O3: 122.1
N1-C2-C4: 116.1
O3-C2-C4: 121.8
C2-C4-C5: 117.5
C2-C4-C15: 122.5
C5-C4-C15: 120.0
C4-C5-C6: 119.6
C5-C6-C7: 120.1
C6-C7-C8: 121.0
C7-C8-C9: 119.4
C7-C8-C15: 118.4
C9-C8-C15: 122.3
C8-C9-C10: 125.8
C9-C10-C11: 123.3

O=C(CNc1nnnn1C(=O)[N+](=O)[O-])[C@@H]1CCCCSC1:

bond: length (Å)
O1=C2: 1.211
C2-C3: 1.512
C3-N4: 1.437
N4-C5: 1.329
C5:N6: 1.315
N6:N7: 1.372
N7:N8: 1.266
N8:N9: 1.392
N9-C10: 1.367
C10=O11: 1.190
C10-N12: 1.502
N12=O13: 1.215
N12-O14: 1.215
C2-C15: 1.513
C15-C16: 1.528
C16-C17: 1.528
C17-C18: 1.531
C18-C19: 1.524
C19-S20: 1.814
S20-C21: 1.803
N9:C5: 1.374
C21-C15: 1.539

angle: value (degrees)
O1-C2-C3: 120.5
O1-C2-C15: 123.0
C3-C2-C15: 116.5
C2-C3-N4: 109.0
C3-N4-C5: 120.7
N4-C5-N6: 127.2
N4-C5-N9: 124.5
N6-C5-N9: 108.3
C5-N6-N7: 105.7
N6-N7-N8: 113.2
N7-N8-N9: 105.5
N8-N9-C10: 124.1
N8-N9-C5: 107.4
C10-N9-C5: 128.5

CCS(=O)(=O)NCC(F)(F)F:

bond: length (Å)
C1-C2: 1.520
C2-S3: 1.769
S3=O4: 1.428
S3=O5: 1.430
S3-N6: 1.640
N6-C7: 1.442
C7-C8: 1.511
C8-F9: 1.335
C8-F10: 1.337
C8-F11: 1.336

angle: value (degrees)
C1-C2-S3: 110.4
C2-S3-O4: 108.3
C2-S3-O5: 107.7
C2-S3-N6: 104.0
O4-S3-O5: 121.6
O4-S3-N6: 105.7
O5-S3-N6: 108.2
S3-N6-C7: 122.0
N6-C7-C8: 111.1
C7-C8-F9: 110.3
C7-C8-F10: 111.8
C7-C8-F11: 111.7
F9-C8-F10: 107.8
F9-C8-F11: 107.7

N[C@@H]1C[C@H]2Cc3c(F)cc(Cl)cc3C[C@H]2C1:

bond: length (Å)
N1-C2: 1.464
C2-C3: 1.525
C3-C4: 1.536
C4-C5: 1.532
C5-C6: 1.499
C6:C7: 1.383
C7-F8: 1.346
C7:C9: 1.385
C9:C10: 1.386
C10-Cl11: 1.732
C10:C12: 1.389
C12:C13: 1.389
C13-C14: 1.501
C14-C15: 1.532
C15-C16: 1.536
C16-C2: 1.525
C15-C4: 1.559
C13:C6: 1.400

angle: value (degrees)
N1-C2-C3: 109.1
N1-C2-C16: 109.0
C3-C2-C16: 102.1
C2-C3-C4: 104.9
C3-C4-C5: 113.3
C3-C4-C15: 105.4
C5-C4-C15: 112.9
C4-C5-C6: 110.0
C5-C6-C7: 124.7
C5-C6-C13: 117.6
C7-C6-C13: 117.7
C6-C7-F8: 119.0
C6-C7-C9: 123.2
F8-C7-C9: 117.8

N[C@H]1C[C@H]2Cc3c(F)cc(Cl)cc3C[C@H]2C1:

bond: length (Å)
N1-C2: 1.457
C2-C3: 1.523
C3-C4: 1.533
C4-C5: 1.532
C5-C6: 1.500
C6:C7: 1.384
C7-F8: 1.345
C7:C9: 1.385
C9:C10: 1.387
C10-Cl11: 1.731
C10:C12: 1.389
C12:C13: 1.390
C13-C14: 1.501
C14-C15: 1.532
C15-C16: 1.533
C16-C2: 1.523
C15-C4: 1.563
C13:C6: 1.400

angle: value (degrees)
N1-C2-C3: 112.1
N1-C2-C16: 112.1
C3-C2-C16: 102.0
C2-C3-C4: 104.5
C3-C4-C5: 113.6
C3-C4-C15: 105.2
C5-C4-C15: 113.0
C4-C5-C6: 110.0
C5-C6-C7: 124.6
C5-C6-C13: 117.7
C7-C6-C13: 117.7
C6-C7-F8: 119.0
C6-C7-C9: 123.2
F8-C7-C9: 117.8